Enthalpies of isomers (computed, isolated molecules, 298.15 K, ±0.8 kJ/mol):

C16H15F2N3O3

isomer: ΔH relative to the lowest isomer listed (kJ/mol)
C[C@@H]1NC[C@@](O)(/C(F)=C\c2cc(F)cc(C(=O)O)c2)c2nc[nH]c21: 13
C[C@@H]1NC[C@](O)(/C(F)=C\c2cc(F)cc(C(=O)O)c2)c2nc[nH]c21: 12
C[C@@H]1NC[C@](O)(/C(F)=C/c2cc(F)cc(C(=O)O)c2)c2nc[nH]c21: 3
C[C@@H]1NC[C@@](O)(/C(F)=C/c2cc(F)cc(C(=O)O)c2)c2nc[nH]c21: 0

C5H8ClNOS

C[S@@](=O)C[C@H](Cl)CC#N: 1
C[S@@](=O)C[C@@H](Cl)CC#N: 0

C7H12O3

COC[C@@H]1C(=O)OC[C@@H]1C: 3
COC[C@@H]1C(=O)OC[C@H]1C: 0